Calculated geometry and vibrations of CC[P@](CNC)C[C@H]1CCC[C@H]2C[C@@H]3CSC[C@@]3(C(F)(F)F)O[C@H]21, C17H29F3NOPS (gas phase, Å, at the energy minimum):

53
CC[P@](CNC)C[C@H]1CCC[C@H]2C[C@@H]3CSC[C@@]3(C(F)(F)F)O[C@H]21
C -0.729 1.169 4.629
C -0.125 -0.212 4.391
P -0.916 -1.094 2.978
C 0.231 -2.542 2.911
N -0.250 -3.542 1.967
C 0.557 -4.752 1.994
C -0.248 -0.078 1.589
C -0.468 -0.687 0.204
C -1.943 -0.785 -0.174
C -2.099 -1.426 -1.547
C -1.358 -0.615 -2.602
C 0.125 -0.457 -2.264
C 0.859 0.425 -3.290
C 0.466 1.875 -3.055
C 1.027 2.976 -3.931
S 0.327 4.497 -3.191
C 0.013 3.722 -1.561
C 0.645 2.328 -1.604
C 2.110 2.457 -1.109
F 2.139 2.523 0.224
F 2.707 3.560 -1.570
F 2.899 1.431 -1.467
O -0.058 1.468 -0.740
C 0.329 0.081 -0.843
H -0.298 1.636 5.513
H -1.807 1.101 4.773
H -0.546 1.831 3.783
H 0.953 -0.135 4.222
H -0.270 -0.839 5.274
H 0.329 -2.936 3.935
H 1.229 -2.216 2.597
H -1.211 -3.767 2.194
H 0.645 -5.193 2.996
H 1.562 -4.518 1.644
H 0.130 -5.494 1.322
H -0.732 0.900 1.629
H 0.822 0.088 1.759
H -0.062 -1.705 0.206
H -2.473 -1.365 0.582
H -2.382 0.216 -0.179
H -1.698 -2.444 -1.514
H -3.154 -1.508 -1.812
H -1.833 0.366 -2.675
H -1.448 -1.084 -3.585
H 0.578 -1.454 -2.277
H 1.937 0.288 -3.213
H 0.564 0.128 -4.299
H -0.619 1.931 -3.178
H 2.115 3.014 -3.925
H 0.675 2.898 -4.957
H -1.055 3.595 -1.403
H 0.423 4.346 -0.771
H 1.387 -0.003 -0.581

Vibrational wavenumbers, cm⁻¹: 8, 30, 40, 54, 57, 73, 88, 97, 104, 113, 135, 140, 148, 173, 190, 213, 235, 242, 254, 259, 284, 296, 300, 306, 307, 310, 345, 357, 368, 390, 405, 440, 469, 491, 508, 515, 550, 570, 595, 633, 681, 689, 704, 726, 729, 747, 755, 769, 774, 785, 812, 818, 858, 869, 892, 904, 922, 926, 948, 950, 981, 998, 999, 1009, 1014, 1024, 1058, 1061, 1076, 1083, 1097, 1110, 1125, 1128, 1134, 1138, 1144, 1155, 1165, 1170, 1181, 1189, 1196, 1210, 1217, 1224, 1250, 1254, 1260, 1263, 1273, 1276, 1284, 1291, 1304, 1310, 1331, 1342, 1344, 1353, 1373, 1382, 1386, 1395, 1395, 1414, 1416, 1421, 1430, 1455, 1462, 1468, 1478, 1486, 1493, 1494, 1499, 1503, 1503, 1504, 1508, 1508, 1513, 1522, 2932, 2972, 2999, 3017, 3018, 3018, 3021, 3022, 3027, 3031, 3038, 3039, 3042, 3046, 3070, 3071, 3072, 3072, 3080, 3081, 3084, 3085, 3110, 3113, 3117, 3121, 3131, 3144, 3517
Zero-point energy: 1187 kJ/mol
Entropy at 298.15 K (vibrations below 60 cm^-1 counted as 60): 699.9 J/(mol K)
Rotational constants (GHz): 0.333, 0.122, 0.108